Electron affinities of radicals (calculated, isolated molecules, 298.15 K, from a machine-learned potential, ±0.4 kcal/mol)

radical	anion	electron affinity (kcal/mol)
N#C[CH]C=CP	N#C[CH-]C=CP	50.2
O=C(O)[CH]C=CP	O=C(O)[CH-]C=CP	50.3
[O]C=CP	[O-]C=CP	51.3
[O]CC=CP	[O-]CC=CP	55.2
[NH]C(=O)C=CP	[NH-]C(=O)C=CP	73.2
[O]B(O)C=CP	[O-]B(O)C=CP	77.6
[O]C(=O)CC=CP	O=C([O-])CC=CP	84.5